## Bond strengths (computed, isolated molecules, 298.15 K, machine-learned potential, ±2 kJ/mol)

### CC(=O)OCC(=O)c1cccc(N(C)C)c1

| bond | radicals formed | bond dissociation enthalpy (kJ/mol) |
| --- | --- | --- |
| C-N | C[N]c1cccc(C(=O)COC(C)=O)c1 + [CH3] | 296.6 |
| C-O | CC([O])=O + [CH2]C(=O)c1cccc(N(C)C)c1 | 341.3 |
| C-C | [CH2]OC(C)=O + CN(C)c1cccc([C]=O)c1 | 343.4 |
| C-H | CC(=O)O[CH]C(=O)c1cccc(N(C)C)c1 + [H] | 379.1 |
| C-H | [CH2]N(C)c1cccc(C(=O)COC(C)=O)c1 + [H] | 379.8 |
| C-C | [CH3] + CN(C)c1cccc(C(=O)CO[C]=O)c1 | 399.6 |
| C-N | CC(=O)OCC(=O)c1c[c]ccc1 + C[N]C | 400.1 |
| C-H | [CH2]C(=O)OCC(=O)c1cccc(N(C)C)c1 + [H] | 413.4 |
| C-C | CC(=O)OC[C]=O + CN(C)c1c[c]ccc1 | 414.9 |
| C-O | C[C]=O + CN(C)c1cccc(C(=O)C[O])c1 | 420.2 |
| C-H | CC(=O)OCC(=O)c1[c]c(N(C)C)ccc1 + [H] | 463.8 |
| C-H | CC(=O)OCC(=O)c1cc[c]c(N(C)C)c1 + [H] | 466.0 |
| C-H | CC(=O)OCC(=O)c1c[c]cc(N(C)C)c1 + [H] | 470.8 |
| C-H | CC(=O)OCC(=O)c1[c]ccc(N(C)C)c1 + [H] | 471.7 |

### C#CC1CCCC(C(C)=O)C1

| bond | radicals formed | bond dissociation enthalpy (kJ/mol) |
| --- | --- | --- |
| C-C | C#CC1C[CH]CCC1 + C[C]=O | 344.2 |
| C-C | C#CC1CCCC([C]=O)C1 + [CH3] | 351.8 |
| C-H | C#C[C]1CCCC(C(C)=O)C1 + [H] | 365.0 |
| C-H | C#CC1CCC[C](C(C)=O)C1 + [H] | 372.8 |
| C-H | C#CC1CCCC(C([CH2])=O)C1 + [H] | 401.6 |
| C-H | C#CC1C[CH]CC(C(C)=O)C1 + [H] | 416.1 |
| C-H | C#CC1CC[CH]C(C(C)=O)C1 + [H] | 416.5 |
| C-H | C#CC1[CH]C(C(C)=O)CCC1 + [H] | 419.6 |
| C-H | C#CC1[CH]CCC(C(C)=O)C1 + [H] | 420.2 |
| C-C | [C]#C + CC(=O)C1C[CH]CCC1 | 520.4 |
| C-H | [C]#CC1CCCC(C(C)=O)C1 + [H] | 555.3 |

### C=CC(CF)OC=CCC(=O)O

| bond | radicals formed | bond dissociation enthalpy (kJ/mol) |
| --- | --- | --- |
| C-O | C=C[CH]CF + [O]C=CCC(=O)O | 200.6 |
| C-C | C=C[CH]OC=CCC(=O)O + [CH2]F | 311.1 |
| C-C | [CH2]C=COC(C=C)CF + O=[C]O | 324.6 |
| C-H | C=CC(CF)OC=C[CH]C(=O)O + [H] | 330.1 |
| C-H | C=C[C](CF)OC=CCC(=O)O + [H] | 356.1 |
| C-C | [CH]=C + O=C(O)CC=CO[CH]CF | 402.1 |
| C-C | [CH]=COC(C=C)CF + [CH2]C(=O)O | 413.0 |
| C-H | C=CC([CH]F)OC=CCC(=O)O + [H] | 422.5 |
| C-O | C=CC([O])CF + [CH]=CCC(=O)O | 425.5 |
| C-H | C=CC(CF)O[C]=CCC(=O)O + [H] | 457.0 |
| C-O | C=CC(CF)OC=CC[C]=O + [OH] | 457.2 |
| O-H | C=CC(CF)OC=CCC([O])=O + [H] | 457.7 |
| C-H | C=[C]C(CF)OC=CCC(=O)O + [H] | 460.7 |
| C-H | C=CC(CF)OC=[C]CC(=O)O + [H] | 464.9 |
| C-H | [CH]=CC(CF)OC=CCC(=O)O + [H] | 467.4 |
| C-F | [CH2]C(C=C)OC=CCC(=O)O + [F] | 469.8 |

### FC(F)(F)CCCCc1ccccc1

| bond | radicals formed | bond dissociation enthalpy (kJ/mol) |
| --- | --- | --- |
| C-C | [CH2]CCC(F)(F)F + [CH2]c1ccccc1 | 324.9 |
| C-H | FC(F)(F)CCC[CH]c1ccccc1 + [H] | 371.0 |
| C-C | [CH2]CC(F)(F)F + [CH2]Cc1ccccc1 | 379.7 |
| C-C | [CH2]C(F)(F)F + [CH2]CCc1ccccc1 | 390.1 |
| C-H | FC(F)(F)C[CH]CCc1ccccc1 + [H] | 414.6 |
| C-H | FC(F)(F)CC[CH]Cc1ccccc1 + [H] | 416.7 |
| C-C | F[C](F)F + [CH2]CCCc1ccccc1 | 425.5 |
| C-H | FC(F)(F)[CH]CCCc1ccccc1 + [H] | 426.5 |
| C-C | [CH2]CCCC(F)(F)F + [c]1ccccc1 | 430.1 |
| C-H | FC(F)(F)CCCCc1[c]cccc1 + [H] | 471.2 |
| C-H | FC(F)(F)CCCCc1c[c]ccc1 + [H] | 471.2 |
| C-H | FC(F)(F)CCCCc1cc[c]cc1 + [H] | 472.8 |
| C-F | [F] + F[C](F)CCCCc1ccccc1 | 535.4 |

### NCc1cscc1N

| bond | radicals formed | bond dissociation enthalpy (kJ/mol) |
| --- | --- | --- |
| C-N | [NH2] + [CH2]c1cscc1N | 317.4 |
| C-H | N[CH]c1cscc1N + [H] | 367.6 |
| N-H | [NH]c1cscc1CN + [H] | 372.1 |
| N-H | [NH]Cc1cscc1N + [H] | 423.9 |
| C-C | [CH2]N + Nc1[c]csc1 | 424.2 |
| C-N | NCc1[c]csc1 + [NH2] | 448.3 |
| C-H | NCc1[c]scc1N + [H] | 491.6 |
| C-H | NCc1cs[c]c1N + [H] | 494.8 |